## Tautomers (computed, gas phase, 298.15 K, ±0.02 eV)

tautomer A: tautomer B, ΔH (A to B) (eV), ΔG (A to B) (eV), B at equilibrium (%)
- CS(=O)(=O)c1cnc(C(=N)O)nc1: CS(=O)(=O)c1cnc(C(N)=O)nc1, -0.484, -0.514, >99
- CSCC=CCN=C(C)O: CSCC=CCNC(C)=O, -0.557, -0.570, >99
- C=C(O)NCC=CCSC: CSCC=CCNC(C)=O, -1.113, -1.127, >99